Deprotonation enthalpies of CC(C)(C)C(C)(O)C#N, calculated (isolated molecules, 298.15 K, ±0.02 eV):

{"ion_formed": "CC(C)(C)C(C)([O-])C#N", "atom": "O", "deprotonation_enthalpy_ev": 15.349}